## Electron affinities of radicals (computed, isolated molecules, 298.15 K, machine-learned potential, ±0.5 kcal/mol)

radical	anion	electron affinity (kcal/mol)
CC(C)(C)C[N]CC1CC1	CC(C)(C)C[N-]CC1CC1	21.3
CC(C)(C)C[N]CCc1ccccc1	CC(C)(C)C[N-]CCc1ccccc1	25.9
CC(C)(C)C[N]CN	CC(C)(C)C[N-]CN	24.1
CC(C)(C)CNC[NH]	CC(C)(C)CNC[NH-]	24.0
CC(C)(C)C[N]CO	CC(C)(C)C[N-]CO	31.3
CC(C)(C)CNC[O]	CC(C)(C)CNC[O-]	47.7